# Effects of one substituent, calculated (gas phase, 298.15 K, ±0.5 kcal/mol)

## Bond dissociation enthalpy

substituent,molecule,product,bond dissociation enthalpy (kcal/mol)
4-pyridyl,c1cc(CCCC2CCC2)ccn1,[CH](CCc1ccncc1)C1CCC1 + [H],98.3
aminomethyl,NCCCCC1CCC1,NCCC[CH]C1CCC1 + [H],98.3
bromo,BrCCCC1CCC1,BrCC[CH]C1CCC1 + [H],98.3
methylthio,CSCCCC1CCC1,CSCC[CH]C1CCC1 + [H],98.5
H,CCCC1CCC1,CC[CH]C1CCC1 + [H],98.5
amino,NCCCC1CCC1,NCC[CH]C1CCC1 + [H],98.5
fluoro,FCCCC1CCC1,FCC[CH]C1CCC1 + [H],98.7
cyclobutyl,C1CC(CCCC2CCC2)C1,[CH]1CCC1CCCC1CCC1 + [H],100.3

substituent,molecule,product,bond dissociation enthalpy (kcal/mol)
ethynyl,C#CC(=O)C=O,C#C[C]=O + [CH]=O,70.0
propynyl,CC#CC(=O)C=O,CC#C[C]=O + [CH]=O,70.2
tert-butyl,CC(C)(C)C(=O)C=O,CC(C)(C)[C]=O + [CH]=O,70.6
cyano,N#CC(=O)C=O,N#C[C]=O + [CH]=O,71.3
4-methylphenyl,Cc1ccc(C(=O)C=O)cc1,Cc1ccc([C]=O)cc1 + [CH]=O,71.4
oxiranyl,O=CC(=O)C1CO1,[CH]=O + O=[C]C1CO1,71.6
isopropyl,CC(C)C(=O)C=O,CC(C)[C]=O + [CH]=O,72.2
methyl,CC(=O)C=O,C[C]=O + [CH]=O,72.4
2-furyl,O=CC(=O)c1ccco1,[CH]=O + O=[C]c1ccco1,73.2
amino,NC(=O)C=O,N[C]=O + [CH]=O,78.1
hydroxy,O=CC(=O)O,[CH]=O + O=[C]O,78.6
fluoro,O=CC(=O)F,[CH]=O + O=[C]F,79.0

## Deprotonation enthalpy

substituent,molecule,product,deprotonation enthalpy (kcal/mol)
nitro,NC(C[N+](=O)[O-])C[N+](=O)[O-],NC([CH-][N+](=O)[O-])C[N+](=O)[O-],340.2
formyl,NC(CC=O)C[N+](=O)[O-],NC([CH-]C=O)C[N+](=O)[O-],348.0
acetyl,CC(=O)CC(N)C[N+](=O)[O-],CC(=O)[CH-]C(N)C[N+](=O)[O-],350.5
methylsulfonyl,CS(=O)(=O)CC(N)C[N+](=O)[O-],CS(=O)(=O)[CH-]C(N)C[N+](=O)[O-],353.3
carboxy,NC(CC(=O)O)C[N+](=O)[O-],NC([CH-]C(=O)O)C[N+](=O)[O-],353.4
methoxycarbonyl,COC(=O)CC(N)C[N+](=O)[O-],COC(=O)[CH-]C(N)C[N+](=O)[O-],356.6
cyano,N#CCC(N)C[N+](=O)[O-],N#C[CH-]C(N)C[N+](=O)[O-],357.2
carbamoyl,NC(=O)CC(N)C[N+](=O)[O-],NC(=O)[CH-]C(N)C[N+](=O)[O-],358.9